# Calculated electron affinities of radicals (gas phase, 298.15 K, from a machine-learned potential, ±2 kJ/mol)

radical,anion,electron affinity (kJ/mol)
CSC[N]C(=O)CCN,CSC[N-]C(=O)CCN,292.7
CSCNC(=O)[CH]CN,CSCNC(=O)[CH-]CN,173.4
[C]#Cc1cc2ccc(Cl)cc2o1,[C-]#Cc1cc2ccc(Cl)cc2o1,337.9
N#C[CH]C(C(=O)O)C(=O)O,N#C[CH-]C(C(=O)O)C(=O)O,245.5
N#CC[C](C(=O)O)C(=O)O,N#CC[C-](C(=O)O)C(=O)O,353.1
N#CCC(C([O])=O)C(=O)O,N#CCC(C(=O)[O-])C(=O)O,483.2
[CH2]C(=O)c1nc(F)co1,[CH2-]C(=O)c1nc(F)co1,231.5
CC(C)(C)C1CCCC(COc2ccncn2)[C](S(N)(=O)=O)C1,CC(C)(C)C1CCCC(COc2ccncn2)[C-](S(N)(=O)=O)C1,211.1
CC(C)(C)C1CCCC(COc2ccncn2)C(S([NH])(=O)=O)C1,CC(C)(C)C1CCCC(COc2ccncn2)C(S([NH-])(=O)=O)C1,340.5
[O]C(=O)CCC(=S)OCc1ccc(Cl)cc1,O=C([O-])CCC(=S)OCc1ccc(Cl)cc1,381.1
O=C(O)[CH]CC(=S)OCc1ccc(Cl)cc1,O=C(O)[CH-]CC(=S)OCc1ccc(Cl)cc1,234.6
[CH2]C(=O)C1CCN(c2ccccc2)C(=O)C1,[CH2-]C(=O)C1CCN(c2ccccc2)C(=O)C1,225.2
CC(=O)[C]1CCN(c2ccccc2)C(=O)C1,CC(=O)[C-]1CCN(c2ccccc2)C(=O)C1,191.4
CC(=O)C1[CH]C(=O)N(c2ccccc2)CC1,CC(=O)C1[CH-]C(=O)N(c2ccccc2)CC1,201.1
CC1[N]CCCCN1,CC1[N-]CCCCN1,87.7
C=C[C](N)C(=O)NCc1ccccc1,C=C[C-](N)C(=O)NCc1ccccc1,140.9
C=CC([NH])C(=O)NCc1ccccc1,C=CC([NH-])C(=O)NCc1ccccc1,176.5
C=CC(N)C(=O)[N]Cc1ccccc1,C=CC(N)C(=O)[N-]Cc1ccccc1,304.2
CC(C)c1ccc([S])s1,CC(C)c1ccc([S-])s1,212.8